Conformers (computed, isolated molecules, atoms numbered as in the SMILES, hydrogens last, ±0.4 kJ/mol)

CCO[C@]1(NC(=O)O)[C@@H](C(F)(F)F)[C@@H]1C:

conformer: shape | energy above the lowest (kJ/mol)
- 1: C1-C2-O3-C4 -171°; C2-O3-C4-N5 -65°; O3-C4-N5-C6 98°; C4-N5-C6-O7 2°; N5-C6-O8-H22 -179° | 0.0
- 2: C1-C2-O3-C4 105°; C2-O3-C4-N5 -69°; O3-C4-N5-C6 98°; C4-N5-C6-O7 2°; N5-C6-O8-H22 -179° | 5.1
- 3: C1-C2-O3-C4 174°; C2-O3-C4-N5 64°; O3-C4-N5-C6 86°; C4-N5-C6-O7 4°; N5-C6-O8-H22 -179° | 5.3
- 4: C1-C2-O3-C4 -173°; C2-O3-C4-N5 -66°; O3-C4-N5-C6 95°; C4-N5-C6-O7 -173°; N5-C6-O8-H22 179° | 8.4
- 5: C1-C2-O3-C4 174°; C2-O3-C4-N5 63°; O3-C4-N5-C6 76°; C4-N5-C6-O7 -170°; N5-C6-O8-H22 179° | 9.2

COCCN(C=O)CC(=O)O:

- 1: C1-O2-C3-C4 -170°; O2-C3-C4-N5 71°; C3-C4-N5-C6 111°; C4-N5-C6-O7 -177°; C4-N5-C8-C9 92° | 0.0
- 2: C1-O2-C3-C4 -172°; O2-C3-C4-N5 71°; C3-C4-N5-C6 100°; C4-N5-C6-O7 5°; C4-N5-C8-C9 87° | 0.5
- 3: C1-O2-C3-C4 176°; O2-C3-C4-N5 -64°; C3-C4-N5-C6 -88°; C4-N5-C6-O7 1°; C4-N5-C8-C9 72° | 4.9
- 4: C1-O2-C3-C4 -173°; O2-C3-C4-N5 68°; C3-C4-N5-C6 113°; C4-N5-C6-O7 -179°; C4-N5-C8-C9 89° | 6.3

Nc1cc(C=O)cc(C(F)(F)F)c1:

- 1: H14-N1-C2-C3 24°; C3-C4-C5-O6 0°; C7-C8-C9-F10 -31° | 0.0
- 2: H14-N1-C2-C3 158°; C3-C4-C5-O6 180°; C7-C8-C9-F10 -33° | 3.0